Geometry of CCOc1nncnc1NN, C5H9N5O (calculated, gas phase, Å, at the energy minimum)

20
C5H9N5O
N -1.16 2.30 -0.13
C -0.60 -0.00 -0.00
H 1.94 -2.79 1.01
C 1.33 -3.06 0.15
C 0.05 -2.27 0.13
H -0.58 -2.52 -0.72
C -0.22 1.38 -0.10
H 0.97 3.52 0.57
N -1.83 -0.38 0.05
N 1.08 1.70 -0.18
N 1.52 3.03 -0.13
C -2.42 1.82 -0.07
H -0.54 -2.41 1.03
H 1.29 3.47 -1.01
H -3.22 2.55 -0.10
H 1.77 1.00 0.02
H 1.10 -4.12 0.21
H 1.91 -2.88 -0.76
N -2.81 0.57 0.01
O 0.42 -0.88 0.03

Rotational constants (GHz): 1.585, 0.875, 0.569